Conformers, computed (gas phase, atoms numbered as in the SMILES, hydrogens last, from a machine-learned potential, ±0.1 kcal/mol)

C=Cc1cc(SC)nc(C(=O)Oc2ccncc2)n1:

| conformer | shape | relative energy (kcal/mol) |
| --- | --- | --- |
| 1 | C1-C2-C3-C4 180°; C4-C5-S6-C7 180°; N8-C9-C10-O11 -1°; C9-C10-O12-C13 179°; C10-O12-C13-C14 135° | 0.00 |
| 2 | C1-C2-C3-C4 -180°; C4-C5-S6-C7 -180°; N8-C9-C10-O11 154°; C9-C10-O12-C13 176°; C10-O12-C13-C14 133° | 0.26 |
| 3 | C1-C2-C3-C4 180°; C4-C5-S6-C7 179°; N8-C9-C10-O11 178°; C9-C10-O12-C13 179°; C10-O12-C13-C14 136° | 0.27 |
| 4 | C1-C2-C3-C4 -13°; C4-C5-S6-C7 -180°; N8-C9-C10-O11 -3°; C9-C10-O12-C13 179°; C10-O12-C13-C14 134° | 1.27 |

C=Cc1cc(Sc2nnn[nH]2)c(OC(=O)c2nnn[nH]2)[nH]1:

| conformer | shape | relative energy (kcal/mol) |
| --- | --- | --- |
| 1 | C1-C2-C3-C4 179°; C4-C5-S6-C7 116°; C5-S6-C7-N8 83°; C5-C12-O13-C14 173°; C12-O13-C14-O15 10°; hydrogen bond N20-H···N8 1.94 Å; hydrogen bond N21-H···O15 2.11 Å | 0.00 |
| 2 | C1-C2-C3-C4 -6°; C4-C5-S6-C7 -116°; C5-S6-C7-N8 -85°; C5-C12-O13-C14 -174°; C12-O13-C14-O15 -9°; hydrogen bond N20-H···N8 1.95 Å; hydrogen bond N21-H···O15 2.11 Å | 1.28 |
| 3 | C1-C2-C3-C4 -178°; C4-C5-S6-C7 -116°; C5-S6-C7-N8 95°; C5-C12-O13-C14 -174°; C12-O13-C14-O15 -7°; hydrogen bond N11-H···N17 2.15 Å; hydrogen bond N21-H···O15 2.17 Å | 2.98 |

C=Cc1cc([N+](=O)[O-])cc(Oc2cccc(C(N)=O)c2)c1SC:

| conformer | shape | relative energy (kcal/mol) |
| --- | --- | --- |
| 1 | C1-C2-C3-C4 31°; C4-C5-N6-O7 178°; C9-C10-O11-C12 -107°; C10-O11-C12-C13 -174°; C15-C16-C17-N18 -25° | 0.00 |
| 2 | C1-C2-C3-C4 31°; C4-C5-N6-O7 179°; C9-C10-O11-C12 -105°; C10-O11-C12-C13 -175°; C15-C16-C17-N18 9° | 1.09 |
| 3 | C1-C2-C3-C4 30°; C4-C5-N6-O7 -2°; C9-C10-O11-C12 -109°; C10-O11-C12-C13 23°; C15-C16-C17-N18 161° | 1.72 |
| 4 | C1-C2-C3-C4 29°; C4-C5-N6-O7 179°; C9-C10-O11-C12 -66°; C10-O11-C12-C13 -27°; C15-C16-C17-N18 -19° | 2.25 |
| 5 | C1-C2-C3-C4 30°; C4-C5-N6-O7 177°; C9-C10-O11-C12 -56°; C10-O11-C12-C13 142°; C15-C16-C17-N18 160° | 2.38 |

C=Cc1cc([N+](=O)[O-])ccc1N(C)C:

| conformer | shape | relative energy (kcal/mol) |
| --- | --- | --- |
| 1 | C1-C2-C3-C4 32°; C4-C5-N6-O7 177°; C10-C11-N12-C13 -116° | 0.00 |
| 2 | C1-C2-C3-C4 -159°; C4-C5-N6-O7 177°; C10-C11-N12-C13 15° | 1.91 |